**Effects of one substituent, calculated (gas phase, 298.15 K, from a machine-learned potential, ±2 kJ/mol)**

Bond dissociation enthalpy:

substituent: molecule | product | bond dissociation enthalpy (kJ/mol)
carboxy: O=C(O)C(=O)CCC(=O)C(=O)O | O=C(O)C(=O)[CH]CC(=O)C(=O)O + [H] | 384
formyl: O=CC(=O)CCC(=O)C(=O)O | O=CC(=O)[CH]CC(=O)C(=O)O + [H] | 385
H: O=CCCC(=O)C(=O)O | O=C[CH]CC(=O)C(=O)O + [H] | 385
methyl: CC(=O)CCC(=O)C(=O)O | CC(=O)[CH]CC(=O)C(=O)O + [H] | 389
4-chlorophenyl: O=C(O)C(=O)CCC(=O)c1ccc(Cl)cc1 | O=C(O)C(=O)C[CH]C(=O)c1ccc(Cl)cc1 + [H] | 389
isopropenyl: C=C(C)C(=O)CCC(=O)C(=O)O | C=C(C)C(=O)[CH]CC(=O)C(=O)O + [H] | 390
methylsulfonyl: CS(=O)(=O)C(=O)CCC(=O)C(=O)O | CS(=O)(=O)C(=O)[CH]CC(=O)C(=O)O + [H] | 391
hydroxy: O=C(O)CCC(=O)C(=O)O | O=C(O)[CH]CC(=O)C(=O)O + [H] | 400
acetoxy: CC(=O)OC(=O)CCC(=O)C(=O)O | CC(=O)OC(=O)[CH]CC(=O)C(=O)O + [H] | 401

aminomethyl: CC(=O)Oc1ccc(CN)[nH]1 | CC(=O)Oc1[c]cc(CN)[nH]1 + [H] | 505
methyl: CC(=O)Oc1ccc(C)[nH]1 | CC(=O)Oc1[c]cc(C)[nH]1 + [H] | 505
H: CC(=O)Oc1ccc[nH]1 | CC(=O)Oc1[c]cc[nH]1 + [H] | 505
carbamoyl: CC(=O)Oc1ccc(C(N)=O)[nH]1 | CC(=O)Oc1[c]cc(C(N)=O)[nH]1 + [H] | 506
hydroxymethyl: CC(=O)Oc1ccc(CO)[nH]1 | CC(=O)Oc1[c]cc(CO)[nH]1 + [H] | 506
methoxycarbonyl: COC(=O)c1ccc(OC(C)=O)[nH]1 | COC(=O)c1c[c]c(OC(C)=O)[nH]1 + [H] | 506
vinyl: C=Cc1ccc(OC(C)=O)[nH]1 | C=Cc1c[c]c(OC(C)=O)[nH]1 + [H] | 506
chloro: CC(=O)Oc1ccc(Cl)[nH]1 | CC(=O)Oc1[c]cc(Cl)[nH]1 + [H] | 506
fluoro: CC(=O)Oc1ccc(F)[nH]1 | CC(=O)Oc1[c]cc(F)[nH]1 + [H] | 506
methylsulfonyl: CC(=O)Oc1ccc(S(C)(=O)=O)[nH]1 | CC(=O)Oc1[c]cc(S(C)(=O)=O)[nH]1 + [H] | 507
trifluoromethyl: CC(=O)Oc1ccc(C(F)(F)F)[nH]1 | CC(=O)Oc1[c]cc(C(F)(F)F)[nH]1 + [H] | 508
cyano: CC(=O)Oc1ccc(C#N)[nH]1 | CC(=O)Oc1[c]cc(C#N)[nH]1 + [H] | 508

Deprotonation enthalpy:

substituent: molecule | product | deprotonation enthalpy (kJ/mol)
methylsulfonyl: CS(=O)(=O)c1cccc(OCC#N)c1 | CS(=O)(=O)c1cccc(O[CH-]C#N)c1 | 1484
carboxy: N#CCOc1cccc(C(=O)O)c1 | N#C[CH-]Oc1cccc(C(=O)O)c1 | 1501
chloro: N#CCOc1cccc(Cl)c1 | N#C[CH-]Oc1cccc(Cl)c1 | 1503
methylthio: CSc1cccc(OCC#N)c1 | CSc1cccc(O[CH-]C#N)c1 | 1508
hydroxymethyl: N#CCOc1cccc(CO)c1 | N#C[CH-]Oc1cccc(CO)c1 | 1513
benzyl: N#CCOc1cccc(Cc2ccccc2)c1 | N#C[CH-]Oc1cccc(Cc2ccccc2)c1 | 1513
phenyl: N#CCOc1cccc(-c2ccccc2)c1 | N#C[CH-]Oc1cccc(-c2ccccc2)c1 | 1514
cyclopropyl: N#CCOc1cccc(C2CC2)c1 | N#C[CH-]Oc1cccc(C2CC2)c1 | 1520
H: N#CCOc1ccccc1 | N#C[CH-]Oc1ccccc1 | 1522
ethyl: CCc1cccc(OCC#N)c1 | CCc1cccc(O[CH-]C#N)c1 | 1523
methyl: Cc1cccc(OCC#N)c1 | Cc1cccc(O[CH-]C#N)c1 | 1524
dimethylamino: CN(C)c1cccc(OCC#N)c1 | CN(C)c1cccc(O[CH-]C#N)c1 | 1525